**Conformers (calculated, gas phase, atoms numbered as in the SMILES, hydrogens last, from a machine-learned potential, ±0.4 kJ/mol)**

F/N=C\C=C\OC(F)(F)F

conformer,shape,relative energy (kJ/mol)
1,N2-C3-C4-C5 -180°; C4-C5-O6-C7 179°; C5-O6-C7-F8 60°,0.00
2,N2-C3-C4-C5 -180°; C4-C5-O6-C7 0°; C5-O6-C7-F8 61°,4.57
3,N2-C3-C4-C5 0°; C4-C5-O6-C7 179°; C5-O6-C7-F8 60°,6.65
4,N2-C3-C4-C5 -1°; C4-C5-O6-C7 1°; C5-O6-C7-F8 61°,14.21

Fc1ccc(/C=C\C=N/C2CC2)cc1

conformer,shape,relative energy (kJ/mol)
1,C4-C5-C6-C7 -37°; C6-C7-C8-N9 164°; C8-N9-C10-C11 -150°,0.00
2,C4-C5-C6-C7 29°; C6-C7-C8-N9 54°; C8-N9-C10-C11 155°,5.23
3,C4-C5-C6-C7 146°; C6-C7-C8-N9 -53°; C8-N9-C10-C11 -157°,5.38

Fc1ccc(/C=C/C=N/CCl)cc1

conformer,shape,relative energy (kJ/mol)
1,C4-C5-C6-C7 177°; C6-C7-C8-N9 179°; C8-N9-C10-Cl11 -114°,0.00
2,C4-C5-C6-C7 -7°; C6-C7-C8-N9 -5°; C8-N9-C10-Cl11 -110°,10.12

Fc1ccc(/C=C/C=N\CCl)cc1

conformer,shape,relative energy (kJ/mol)
1,C4-C5-C6-C7 172°; C6-C7-C8-N9 179°; C8-N9-C10-Cl11 72°,0.00
2,C4-C5-C6-C7 175°; C6-C7-C8-N9 179°; C8-N9-C10-Cl11 -172°,6.62
3,C4-C5-C6-C7 4°; C6-C7-C8-N9 -39°; C8-N9-C10-Cl11 98°,15.29
4,C4-C5-C6-C7 -10°; C6-C7-C8-N9 -38°; C8-N9-C10-Cl11 -145°,19.52

Fc1ccc(/C=C/C=N\[SiH3])cc1

conformer,shape,relative energy (kJ/mol)
1,C4-C5-C6-C7 -177°; C6-C7-C8-N9 -179°,0.00
2,C4-C5-C6-C7 -3°; C6-C7-C8-N9 -28°,15.25

Fc1ccc(/C=C\C=N/[SiH3])cc1

conformer,shape,relative energy (kJ/mol)
1,C4-C5-C6-C7 -39°; C6-C7-C8-N9 170°,0.00
2,C4-C5-C6-C7 -141°; C6-C7-C8-N9 51°,8.72